Geometry (computed, gas phase, Å, at the energy minimum)

CN1CC[C@H](C#N)CC1=O, C7H10N2O:

Rotational constants (GHz): 1.983, 1.121, 0.992

20
CN1CC[C@H](C#N)CC1=O
C -0.3110 1.6324 1.8768
N -0.2415 0.8276 0.6723
C -0.8410 -0.4935 0.7797
C -0.9775 -1.1833 -0.5612
C 0.3535 -1.1356 -1.3092
C 1.3948 -1.8178 -0.5307
N 2.1934 -2.3489 0.1153
C 0.7150 0.3293 -1.5493
C 0.5809 1.2327 -0.3358
O 1.1647 2.3037 -0.3216
H -1.3525 1.7682 2.1667
H 0.1468 2.5944 1.6785
H 0.2198 1.1408 2.6947
H -0.2432 -1.1119 1.4578
H -1.8256 -0.3754 1.2345
H -1.3073 -2.2092 -0.4058
H -1.7241 -0.6737 -1.1719
H 0.2724 -1.6549 -2.2644
H 0.0491 0.7298 -2.3152
H 1.7333 0.4453 -1.9111

CN1CC[C@H](F)CC1=O, C6H10FNO:

Rotational constants (GHz): 2.510, 1.463, 1.109

19
CN1CC[C@H](F)CC1=O
C 0.1164 -1.9757 1.3966
N 0.1884 -0.8062 0.5416
C -0.3856 0.4124 1.0932
C -0.0159 1.6412 0.2870
C -0.3349 1.4116 -1.1695
F -1.7063 1.1642 -1.2799
C 0.4134 0.2121 -1.6942
C 0.4126 -1.0057 -0.7885
O 0.6740 -2.1045 -1.2502
H 0.7413 -2.7565 0.9783
H 0.4674 -1.7088 2.3917
H -0.9076 -2.3490 1.4715
H -1.4745 0.3195 1.1462
H -0.0171 0.5162 2.1141
H -0.5638 2.5033 0.6646
H 1.0518 1.8478 0.3792
H -0.1317 2.2948 -1.7739
H 1.4591 0.4840 -1.8522
H 0.0129 -0.1008 -2.6555

CN1CC[C@H](N(C)C)CC1=O, C8H16N2O:

Rotational constants (GHz): 2.225, 0.687, 0.545

27
CN1CC[C@H](N(C)C)CC1=O
C 1.3117 0.6850 -3.3450
N 0.7144 0.2755 -2.0912
C 1.6416 -0.0864 -1.0357
C 0.9682 -0.8050 0.1141
C -0.2107 0.0088 0.6212
N -0.8516 -0.6206 1.7755
C -2.0416 0.1096 2.1904
C 0.0580 -0.7051 2.9081
C -1.1958 0.1514 -0.5319
C -0.6090 0.5155 -1.8829
O -1.3371 0.9683 -2.7535
H 0.5197 0.8788 -4.0591
H 1.9622 -0.1072 -3.7146
H 1.9069 1.5919 -3.2142
H 2.4078 -0.7276 -1.4745
H 2.1511 0.8124 -0.6670
H 1.7162 -0.9619 0.8884
H 0.6056 -1.7838 -0.2071
H 0.1583 1.0142 0.9029
H -1.8262 1.1667 2.4132
H -2.4410 -0.3528 3.0903
H -2.8103 0.0667 1.4249
H -0.4777 -1.1155 3.7612
H 0.4578 0.2803 3.1963
H 0.8909 -1.3679 2.6934
H -1.7182 -0.8002 -0.6616
H -1.9512 0.9088 -0.3415

CN1CC[C@H](O)CC1=O, C6H11NO2:

Rotational constants (GHz): 2.482, 1.504, 1.136

20
CN1CC[C@H](O)CC1=O
C -1.9633 -1.3535 -0.8090
N -0.7283 -0.7716 -0.3212
C -0.8263 -0.1189 0.9779
C 0.5234 0.2858 1.5353
C 1.3041 1.0566 0.4931
O 0.5275 2.2063 0.1736
C 1.5093 0.1719 -0.7203
C 0.2514 -0.5057 -1.2303
O 0.1746 -0.8508 -2.3998
H -1.7556 -1.9171 -1.7112
H -2.6978 -0.5780 -1.0393
H -2.3749 -2.0098 -0.0439
H -1.4660 0.7638 0.8915
H -1.3156 -0.8155 1.6599
H 1.0970 -0.5967 1.8220
H 0.3730 0.8985 2.4232
H 2.2730 1.3632 0.8975
H 0.9436 2.6602 -0.5615
H 1.9266 0.7290 -1.5586
H 2.2243 -0.6178 -0.4789

CN1CC[C@H](S(C)(=O)=O)CC1=O, C7H13NO3S:

Rotational constants (GHz): 1.798, 0.491, 0.426

25
CN1CC[C@H](S(C)(=O)=O)CC1=O
C -1.2333 2.3089 -2.2708
N -0.6816 1.4572 -1.2352
C -1.6178 1.0413 -0.2029
C -0.9322 0.4228 0.9968
C 0.0120 -0.6653 0.5095
S 0.7034 -1.4813 1.9424
C 1.7289 -2.7550 1.2760
O -0.3821 -2.1090 2.6399
O 1.5469 -0.5423 2.6253
C 1.0807 -0.0427 -0.3717
C 0.5429 0.8978 -1.4381
O 1.2326 1.1546 -2.4115
H -1.9824 1.7723 -2.8573
H -0.4297 2.6250 -2.9255
H -1.7047 3.1766 -1.8117
H -2.1796 1.9227 0.1092
H -2.3403 0.3334 -0.6256
H -0.3561 1.1761 1.5363
H -1.6799 0.0142 1.6742
H -0.5504 -1.4391 -0.0195
H 2.5431 -2.3123 0.7104
H 2.1182 -3.2890 2.1397
H 1.1259 -3.4198 0.6637
H 1.7648 0.5379 0.2510
H 1.6707 -0.7851 -0.9046

CN1CC[C@H](S)CC1=O, C6H11NOS:

Rotational constants (GHz): 2.874, 0.849, 0.679

20
CN1CC[C@H](S)CC1=O
C -0.9501 0.4551 2.4179
N -0.3414 0.2335 1.1210
C -0.6918 -1.0184 0.4695
C 0.1697 -1.3137 -0.7432
C 0.1929 -0.1040 -1.6573
S 1.0371 -0.4148 -3.2331
C 0.7905 1.0729 -0.9054
C 0.2129 1.3032 0.4806
O 0.3028 2.4019 1.0043
H -2.0235 0.6367 2.3246
H -0.4886 1.3209 2.8787
H -0.7970 -0.4259 3.0392
H -1.7481 -0.9967 0.1747
H -0.5840 -1.8162 1.2057
H 1.1911 -1.5448 -0.4307
H -0.2249 -2.1857 -1.2624
H -0.8305 0.1343 -1.9598
H 2.2415 -0.6520 -2.6979
H 1.8633 0.9096 -0.7716
H 0.6780 2.0041 -1.4547